**Calculated bond lengths and angles (isolated molecules, atoms numbered as in the SMILES, hydrogens last)**

**OCc1cnc2cncnc2c1**

| bond | length (Å) |
| --- | --- |
| O1-C2 | 1.418 |
| C2-C3 | 1.503 |
| C3:C4 | 1.426 |
| C4:N5 | 1.310 |
| N5:C6 | 1.363 |
| C6:C7 | 1.413 |
| C7:N8 | 1.312 |
| N8:C9 | 1.360 |
| C9:N10 | 1.311 |
| N10:C11 | 1.360 |
| C11:C12 | 1.415 |
| C12:C3 | 1.368 |
| C11:C6 | 1.405 |

| angle | value (degrees) |
| --- | --- |
| O1-C2-C3 | 112.1 |
| C2-C3-C4 | 119.0 |
| C2-C3-C12 | 122.4 |
| C4-C3-C12 | 118.6 |
| C3-C4-N5 | 124.6 |
| C4-N5-C6 | 116.5 |
| N5-C6-C7 | 119.8 |
| N5-C6-C11 | 123.7 |
| C7-C6-C11 | 116.4 |
| C6-C7-N8 | 122.3 |
| C7-N8-C9 | 116.2 |
| N8-C9-N10 | 127.8 |
| C9-N10-C11 | 115.9 |
| N10-C11-C12 | 120.5 |

**O=C(/C=C(/O)OC(F)(F)F)CC1CC1**

| bond | length (Å) |
| --- | --- |
| O1=C2 | 1.219 |
| C2-C3 | 1.475 |
| C3=C4 | 1.339 |
| C4-O5 | 1.341 |
| C4-O6 | 1.363 |
| O6-C7 | 1.367 |
| C7-F8 | 1.321 |
| C7-F9 | 1.328 |
| C7-F10 | 1.319 |
| C2-C11 | 1.511 |
| C11-C12 | 1.512 |
| C12-C13 | 1.501 |
| C13-C14 | 1.505 |
| C14-C12 | 1.502 |

| angle | value (degrees) |
| --- | --- |
| O1-C2-C3 | 117.8 |
| O1-C2-C11 | 120.4 |
| C3-C2-C11 | 121.8 |
| C2-C3-C4 | 129.3 |
| C3-C4-O5 | 125.9 |
| C3-C4-O6 | 122.5 |
| O5-C4-O6 | 111.5 |
| C4-O6-C7 | 118.9 |
| O6-C7-F8 | 112.6 |
| O6-C7-F9 | 111.7 |
| O6-C7-F10 | 106.6 |
| F8-C7-F9 | 108.4 |
| F8-C7-F10 | 108.5 |
| F9-C7-F10 | 109.0 |

**O=C(/C=C(\O)OC(F)(F)F)CC1CC1**

| bond | length (Å) |
| --- | --- |
| O1=C2 | 1.246 |
| C2-C3 | 1.436 |
| C3=C4 | 1.365 |
| C4-O5 | 1.295 |
| C4-O6 | 1.361 |
| O6-C7 | 1.360 |
| C7-F8 | 1.328 |
| C7-F9 | 1.315 |
| C7-F10 | 1.328 |
| C2-C11 | 1.510 |
| C11-C12 | 1.504 |
| C12-C13 | 1.504 |
| C13-C14 | 1.503 |
| C14-C12 | 1.501 |

| angle | value (degrees) |
| --- | --- |
| O1-C2-C3 | 121.9 |
| O1-C2-C11 | 118.4 |
| C3-C2-C11 | 119.7 |
| C2-C3-C4 | 117.1 |
| C3-C4-O5 | 124.3 |
| C3-C4-O6 | 126.5 |
| O5-C4-O6 | 109.3 |
| C4-O6-C7 | 120.7 |
| O6-C7-F8 | 112.3 |
| O6-C7-F9 | 106.7 |
| O6-C7-F10 | 112.3 |
| F8-C7-F9 | 108.7 |
| F8-C7-F10 | 108.0 |
| F9-C7-F10 | 108.7 |

**CP(C)NC(=O)c1ccccc1CCCn1cccn1**

| bond | length (Å) |
| --- | --- |
| C1-P2 | 1.828 |
| P2-C3 | 1.830 |
| P2-N4 | 1.734 |
| N4-C5 | 1.374 |
| C5=O6 | 1.218 |
| C5-C7 | 1.501 |
| C7:C8 | 1.396 |
| C8:C9 | 1.389 |
| C9:C10 | 1.388 |
| C10:C11 | 1.391 |
| C11:C12 | 1.395 |
| C12-C13 | 1.508 |
| C13-C14 | 1.530 |
| C14-C15 | 1.523 |
| C15-N16 | 1.451 |
| N16:C17 | 1.351 |
| C17:C18 | 1.379 |
| C18:C19 | 1.405 |
| C19:N20 | 1.332 |
| C12:C7 | 1.406 |
| N20:N16 | 1.345 |

| angle | value (degrees) |
| --- | --- |
| C1-P2-C3 | 99.8 |
| C1-P2-N4 | 101.8 |
| C3-P2-N4 | 101.7 |
| P2-N4-C5 | 128.5 |
| N4-C5-O6 | 122.5 |
| N4-C5-C7 | 114.5 |
| O6-C5-C7 | 123.0 |
| C5-C7-C8 | 118.9 |
| C5-C7-C12 | 121.0 |
| C8-C7-C12 | 120.2 |
| C7-C8-C9 | 120.9 |
| C8-C9-C10 | 119.3 |
| C9-C10-C11 | 120.0 |
| C10-C11-C12 | 121.5 |

**NC(=O)CC(=O)N[C@H]1OCC[C@H]1NC1CCC1**

| bond | length (Å) |
| --- | --- |
| N1-C2 | 1.350 |
| C2=O3 | 1.217 |
| C2-C4 | 1.526 |
| C4-C5 | 1.515 |
| C5=O6 | 1.222 |
| C5-N7 | 1.356 |
| N7-C8 | 1.443 |
| C8-O9 | 1.404 |
| O9-C10 | 1.428 |
| C10-C11 | 1.536 |
| C11-C12 | 1.534 |
| C12-N13 | 1.454 |
| N13-C14 | 1.453 |
| C14-C15 | 1.536 |
| C15-C16 | 1.545 |
| C16-C17 | 1.545 |
| C12-C8 | 1.538 |
| C17-C14 | 1.545 |

| angle | value (degrees) |
| --- | --- |
| N1-C2-O3 | 124.2 |
| N1-C2-C4 | 115.3 |
| O3-C2-C4 | 120.4 |
| C2-C4-C5 | 115.6 |
| C4-C5-O6 | 122.5 |
| C4-C5-N7 | 114.9 |
| O6-C5-N7 | 122.5 |
| C5-N7-C8 | 121.1 |
| N7-C8-O9 | 113.1 |
| N7-C8-C12 | 109.0 |
| O9-C8-C12 | 103.6 |
| C8-O9-C10 | 107.3 |
| O9-C10-C11 | 106.2 |
| C10-C11-C12 | 104.1 |